**Bonds broken and formed, calculated (gas phase, 298.15 K, bond dissociation enthalpies in kJ/mol, ±2 kJ/mol)**

O=C(C=CC(F)F)CBr + water, O → OCBr + O=CC=CC(F)F
Broken: C-C in O=C(C=CC(F)F)CBr 341, O-H in water, O 496
Formed: C-O in OCBr 397, C-H in O=CC=CC(F)F 381
ΔH = 837 - 778 = 59 kJ/mol